Isomers, calculated (gas phase, 298.15 K):

C7H11N3 (±1.9 kJ/mol)

isomer	enthalpy above the lowest of these (kJ/mol)
CN(C)c1cccc(N)n1	0.0
CCc1nccc(CN)n1	6.1
CC(C)(C)c1cnnnc1	180.9

C11H9F3O3 (±1.1 kJ/mol)

isomer	enthalpy above the lowest of these (kJ/mol)
CC(=O)O/C=C\c1cccc(OC(F)(F)F)c1	0.0
CC(=O)O/C=C/c1cccc(OC(F)(F)F)c1	2.5

C8H12O (±0.8 kJ/mol)

isomer	enthalpy above the lowest of these (kJ/mol)
C=CCC(=C)/C=C/CO	0.0
C=CCC(=C)/C=C\CO	14.9

C7H9NO3S (±2 kJ/mol)

isomer	enthalpy above the lowest of these (kJ/mol)
COc1ncccc1S(C)(=O)=O	0.0
CS(=O)(=O)C/C=C/C(=O)CC#N	47.5

C10H12 (±1.9 kJ/mol)

isomer	enthalpy above the lowest of these (kJ/mol)
C=CCC1C=CC=CC=C1	0.0
C=C[C@@H]1C=C[C@H](C=C)C=C1	25.8
C#CC/C=C/C=C/C(=C)C	112.8
C#C[C@H]1C=C(C2CCC2)C1	202.0

C8H9NO3 (±2 kJ/mol)

isomer	enthalpy above the lowest of these (kJ/mol)
Nc1ccc(CC(=O)OO)cc1	0.0
CC(=O)OOCc1ccncc1	61.7
COOC(=O)Cc1ccncc1	74.9
CC#CCC(=O)O/N=C/C(C)=O	126.1

C13H13N5O3S (±1.3 kJ/mol)

isomer	enthalpy above the lowest of these (kJ/mol)
CCOc1ccc(/N=C/[C@]2(N)CS2)c(C(=O)c2nnno2)c1	0.0
CCOc1ccc(/N=C\[C@]2(N)CS2)c(C(=O)c2nnno2)c1	33.2

C18H21ClN2O (±4 kJ/mol)

isomer	enthalpy above the lowest of these (kJ/mol)
Cc1nc(C[C@]23CCCC[C@@H]2CCc2nocc23)ccc1Cl	0.0
Clc1cccc(NOCCCc2ccc3c(c2)CCCC3)n1	43.8